Calculated positions (Å), relaxed molecules. Atoms in no particular order

atom,x (Å),y (Å),z (Å)
H1,2.301,0.434,-2.021
H2,1.810,3.206,-0.684
O3,-0.633,-1.719,0.338
H4,-1.511,1.926,-0.829
C5,-0.767,1.297,-1.316
C6,-0.410,-0.966,1.459
C7,-1.448,-2.850,0.532
S8,-3.191,-2.478,0.848
H9,-1.236,0.343,-1.556
H10,-0.476,1.779,-2.252
H11,-1.116,-3.431,1.394
H12,0.343,0.716,2.335
H13,-0.741,-1.424,2.386
H14,0.771,3.329,0.736
Si15,0.717,1.035,-0.211
H16,-3.450,-1.989,-0.370
C17,1.483,2.684,0.217
H18,2.354,2.559,0.862
H19,2.853,-0.195,-0.467
C20,0.186,0.226,1.382
H21,-1.352,-3.448,-0.366
H22,1.545,-1.007,-1.328
C23,1.972,-0.032,-1.090

Bonds of each atom but hydrogen, with their lengths:
O3: C6 1.369, C7 1.407
C5: H4 1.089, H9 1.090, H10 1.092, Si15 1.869
C6: O3 1.369, H13 1.086, C20 1.335
C7: O3 1.407, S8 1.810, H11 1.091, H21 1.083
S8: C7 1.810, H16 1.338
Si15: C5 1.869, C17 1.868, C20 1.864, C23 1.867
C17: H2 1.091, H14 1.092, Si15 1.868, H18 1.091
C20: C6 1.335, H12 1.083, Si15 1.864
C23: H1 1.092, Si15 1.867, H19 1.091, H22 1.091

Double bond: C6=C20

C20=C6 Z: Si15 and O3 on the same side

SMILES: C[Si](C)(C)/C=C\OCS

Atoms in the order of the SMILES: C23, Si15, C17, C5, C20, C6, O3, C7, S8

atom,x (Å),y (Å),z (Å)
H1,-2.400,-1.922,-2.097
H2,0.332,1.591,-2.081
N3,-2.383,0.392,0.057
H4,0.297,-1.768,-1.823
C5,0.255,1.761,1.263
C6,2.893,0.908,0.965
H7,-0.774,2.070,1.374
H8,-1.318,-3.804,-0.796
C9,-0.207,1.329,-1.175
O10,0.065,-2.698,-1.744
H11,-3.176,-0.076,0.480
C12,0.709,1.345,0.013
H13,2.394,0.607,-1.093
C14,-2.123,-1.832,-1.045
F15,3.233,1.321,3.249
C16,-0.954,-2.779,-0.770
H17,0.772,2.077,3.340
H18,-1.051,1.998,-1.035
H19,-2.979,-2.124,-0.438
O20,-0.703,-0.002,-1.439
C21,2.407,1.328,2.190
C22,2.031,0.924,-0.124
H23,3.920,0.586,0.875
C24,-1.791,-0.400,-0.739
C25,1.105,1.758,2.363
H26,-0.557,-2.589,0.232

Bonds of each atom but hydrogen, with their lengths:
N3: H11 1.013, C24 1.269
C5: H7 1.080, C12 1.393, C25 1.390
C6: C21 1.383, C22 1.389, H23 1.080
C9: H2 1.086, C12 1.500, H18 1.086, O20 1.445
O10: H4 0.962, C16 1.412
C12: C5 1.393, C9 1.500, C22 1.394
C14: H1 1.092, C16 1.529, H19 1.089, C24 1.501
F15: C21 1.343
C16: H8 1.088, O10 1.412, C14 1.529, H26 1.094
O20: C9 1.445, C24 1.354
C21: C6 1.383, F15 1.343, C25 1.382
C22: C6 1.389, C12 1.394, H13 1.082
C24: N3 1.269, C14 1.501, O20 1.354
C25: C5 1.390, H17 1.080, C21 1.382

Double bond: N3=C24
Aromatic bonds: C5:C12, C5:C25, C6:C21, C6:C22, C12:C22, C21:C25

SMILES: N=C(CCO)OCc1ccc(F)cc1

Atoms in the order of the SMILES: N3, C24, C14, C16, O10, O20, C9, C12, C5, C25, C21, F15, C6, C22